Calculated positions (Å) and forces (eV/Å, ±0.009), distorted molecules. Atoms in the order of the SMILES, hydrogens last

C=C/C=C(\Br)C(=O)C#N

Energy above the relaxed shape: 0.960 eV

13
positions, forces
C 0.041 2.040 1.693 5.118 0.345 -0.885
C 0.751 1.201 0.870 -3.923 0.346 0.788
C 0.057 0.172 0.141 0.546 -1.285 -1.141
C 0.588 -0.738 -0.766 -0.928 1.129 1.588
Br 2.406 -0.696 -1.218 -0.201 -0.196 -0.050
C -0.259 -1.764 -1.377 3.711 -2.331 -4.607
O 0.252 -2.562 -2.285 -2.110 2.584 3.503
C -1.661 -1.809 -1.161 -6.004 -0.124 2.671
N -2.815 -1.840 -0.769 5.184 0.146 -1.998
H 0.643 2.855 2.185 -1.200 -0.915 -0.371
H -0.952 1.906 1.813 -2.960 -0.121 0.596
H 1.737 1.322 0.686 2.960 0.403 -0.321
H -1.010 0.082 0.276 -0.192 0.018 0.228

C/C(=C/CC#N)CO

Energy above the relaxed shape: 0.573 eV

17
positions, forces
C 0.561 -0.333 -2.027 -0.044 -0.004 0.006
C 0.313 -0.279 -0.548 0.049 0.039 -0.238
C 0.633 0.806 0.164 -0.425 -0.933 1.112
C 0.407 0.899 1.705 2.535 8.302 -4.263
C -0.613 1.997 1.910 0.373 -1.384 0.295
N -1.452 2.770 2.097 0.052 0.172 -0.095
C -0.347 -1.503 0.023 -0.001 -0.024 0.011
O -1.647 -1.696 -0.521 -0.001 0.026 0.024
H 0.984 0.600 -2.393 -0.003 0.003 -0.008
H 1.250 -1.144 -2.265 0.015 -0.012 -0.008
H -0.368 -0.535 -2.559 0.010 0.000 -0.012
H 1.067 1.652 -0.356 -0.021 0.088 0.353
H 1.361 1.377 2.095 -1.003 -0.963 -0.053
H 0.176 0.089 2.159 -1.539 -5.279 2.933
H -0.389 -1.479 1.113 -0.005 -0.018 -0.033
H 0.217 -2.391 -0.263 -0.002 0.005 -0.003
H -2.183 -0.939 -0.273 0.012 -0.018 -0.017

C=C/C=C/C=C/c1ccc(Cl)cc1

Energy above the relaxed shape: 0.458 eV

24
positions, forces
C 3.431 -0.086 -4.477 -1.648 0.936 2.476
C 2.798 0.588 -3.439 1.146 -2.452 -2.251
C 1.944 -0.085 -2.508 -0.679 3.839 1.692
C 1.305 0.629 -1.501 1.019 -0.647 -1.518
C 0.424 0.056 -0.547 0.564 -1.765 -1.095
C -0.153 0.697 0.437 -1.237 1.021 1.615
C -1.074 0.169 1.447 -0.399 -0.199 0.271
C -1.617 1.037 2.420 1.022 0.297 -1.152
C -2.468 0.598 3.384 -0.860 1.173 1.180
C -2.825 -0.718 3.375 -1.365 -0.576 2.224
Cl -3.930 -1.288 4.653 0.479 0.231 -0.640
C -2.310 -1.629 2.512 0.044 -0.606 -1.021
C -1.471 -1.183 1.513 1.099 0.592 -0.427
H 4.071 0.412 -5.153 0.497 0.343 -0.613
H 3.245 -1.137 -4.562 0.150 -0.393 -0.245
H 2.944 1.622 -3.359 0.145 1.353 0.305
H 1.764 -1.083 -2.623 -0.363 -2.582 -0.228
H 1.475 1.694 -1.435 0.123 0.140 -0.018
H 0.252 -1.004 -0.649 -0.026 -0.287 -0.076
H 0.022 1.752 0.504 0.114 0.550 0.146
H -1.359 2.082 2.420 0.207 0.184 -0.152
H -2.870 1.306 4.140 0.287 -0.745 -0.657
H -2.609 -2.655 2.557 -0.053 -0.337 0.089
H -1.020 -1.875 0.810 -0.266 -0.073 0.096

[SiH3]/C=C/C=C/C=C/Cl

Energy above the relaxed shape: 1.132 eV

17
positions, forces
Si -0.772 2.915 -2.390 -1.217 -2.192 1.750
C -0.304 2.047 -0.743 -1.278 0.634 -1.770
C -0.258 0.714 -0.627 1.435 -0.563 -0.116
C 0.140 0.036 0.645 -1.451 -1.139 -5.218
C 0.270 -1.299 0.579 1.086 0.668 6.276
C 0.589 -2.019 1.898 0.335 -0.047 -1.344
C 0.802 -3.363 1.959 -1.050 0.733 -3.460
Cl 1.161 -4.132 3.384 0.385 -0.926 1.235
H -2.062 3.609 -2.277 -0.027 0.196 0.036
H 0.263 3.764 -2.676 1.682 1.687 -0.753
H -0.916 1.859 -3.387 0.042 -0.157 -0.325
H -0.273 2.684 0.108 0.279 0.247 0.889
H -0.259 0.122 -1.574 -0.316 0.228 0.978
H 0.243 0.730 1.379 0.449 1.019 2.743
H 0.179 -1.881 -0.246 -0.437 -1.265 -2.476
H 0.740 -1.392 2.806 -0.266 -0.592 -0.814
H 0.676 -4.036 0.985 0.352 1.470 2.370

CS/C=C/[C@H](O)Cl

Energy above the relaxed shape: 0.363 eV

14
positions, forces
C 1.186 -1.667 -2.150 -0.457 -0.888 0.920
S 0.210 -2.102 -0.623 0.779 1.554 -0.765
C 0.028 -0.421 -0.083 -2.684 -2.493 3.693
C -0.695 -0.103 1.043 0.534 -0.589 -2.056
C -0.903 1.280 1.480 -1.503 -0.067 0.853
O -0.255 2.160 0.699 1.003 0.623 -0.766
Cl -0.374 1.389 3.237 0.159 0.123 0.093
H 2.090 -1.131 -1.935 0.376 0.148 0.502
H 0.579 -1.051 -2.784 -0.359 -0.078 -0.482
H 1.453 -2.633 -2.568 -0.131 0.126 -0.399
H 0.465 0.343 -0.574 1.641 2.121 -1.842
H -1.295 -0.814 1.573 0.082 -0.481 0.235
H -1.979 1.553 1.572 0.600 -0.434 -0.053
H -0.366 3.036 1.057 -0.040 0.337 0.064

O=C/C=C\C[SiH3]

Energy above the relaxed shape: 0.848 eV

14
positions, forces
O 0.988 1.888 -0.796 0.614 -1.036 -1.549
C 0.569 2.089 0.308 -0.966 -0.889 1.464
C -0.018 1.140 1.269 0.621 -4.465 -2.486
C -0.035 -0.288 1.069 0.992 3.915 0.292
C 0.652 -1.050 -0.010 -2.754 1.783 -0.420
Si -0.807 -1.168 -1.425 2.933 -1.462 1.730
H 0.568 3.076 0.655 0.028 2.023 0.837
H -0.544 1.468 2.108 -0.562 0.872 1.108
H -0.529 -0.799 1.866 -0.339 -0.608 0.239
H 1.410 -0.416 -0.429 0.655 -0.186 -0.259
H 0.916 -2.001 0.373 0.509 -0.988 -0.131
H -0.137 -2.022 -2.417 -0.236 0.298 -0.574
H -1.237 0.138 -1.729 -0.450 1.070 -0.520
H -1.752 -2.013 -0.772 -1.046 -0.326 0.272

CC(=O)O[C@](O)(C#N)CCl

Energy above the relaxed shape: 3.883 eV

16
positions, forces
C -0.844 -0.297 -2.430 2.309 -9.585 -0.958
C -0.552 -0.664 -1.016 1.312 -3.039 -2.612
O -0.583 -1.839 -0.608 0.044 2.632 0.526
O -0.102 0.421 -0.445 0.712 -1.685 2.776
C 0.384 0.032 0.987 5.124 3.779 -4.202
O 1.323 -0.910 1.130 0.357 -1.005 -0.843
C -0.721 -0.101 1.724 -9.265 -1.245 7.238
N -1.649 -0.194 2.510 4.438 0.489 -3.879
C 1.104 1.366 1.280 -7.084 0.512 6.571
Cl 2.441 1.823 0.525 3.094 0.773 -2.211
H -1.588 0.234 -2.288 -7.031 5.796 0.003
H -1.221 -1.316 -2.969 0.676 2.383 1.325
H -0.096 0.016 -3.040 2.250 1.537 -1.026
H 0.963 -1.725 0.773 -0.162 -0.612 -0.043
H 0.062 2.173 1.175 3.474 -1.885 0.432
H 1.281 1.170 2.511 -0.247 1.153 -3.097

C#C/C=C\B(O)O

Energy above the relaxed shape: 4.680 eV

12
positions, forces
C 2.236 -0.205 1.208 -2.879 1.137 0.391
C 1.109 0.232 1.354 -2.209 0.998 0.997
C -0.374 0.710 1.480 5.056 -5.630 -10.856
C -1.113 0.305 0.314 -0.585 4.770 6.166
B -0.925 -0.007 -1.079 15.603 -2.289 7.341
O 0.406 -0.704 -1.462 2.192 2.083 3.001
O -1.631 -0.233 -1.944 -12.324 -3.181 -14.271
H 3.229 -0.367 1.297 2.383 -0.669 -0.090
H -0.746 0.914 2.324 -2.705 1.971 6.197
H -2.080 0.769 0.373 -1.160 -0.274 0.662
H 1.247 -0.525 -0.809 -3.452 -0.643 -2.315
H -1.449 -0.763 -2.803 0.080 1.728 2.777